Tautomers, calculated (gas phase, 298.15 K, machine-learned potential, ±0.7 kcal/mol)

| tautomer A | tautomer B | ΔH (A to B) (kcal/mol) | ΔG (A to B) (kcal/mol) |
| --- | --- | --- | --- |
| CS(=O)COC(=O)Cc1ccc(N)cc1 | CS(=O)COC(O)=Cc1ccc(N)cc1 | 18.2 | 18.5 |